## Conformers (calculated, gas phase, atoms numbered as in the SMILES, hydrogens last, from a machine-learned potential, ±0.004 eV)

### OB(O)[C@@H]1C[C@@H](Cl)N1

conformer: shape | energy above the lowest (eV)
1: H9-O1-B2-O3 0°; O1-B2-O3-H10 179°; O1-B2-C4-C5 88° | 0.000
2: H9-O1-B2-O3 0°; O1-B2-O3-H10 3°; O1-B2-C4-C5 -11° | 0.099
3: H9-O1-B2-O3 0°; O1-B2-O3-H10 -1°; O1-B2-C4-C5 89° | 0.111

15
OB(O)[C@@H]1C[C@@H](Cl)N1 conformer 1, 0.000 eV
O 1.7543 0.6107 1.0280
B 0.6846 1.2125 0.4412
O 0.3441 2.4694 0.8519
C -0.1191 0.4081 -0.6499
C -1.2639 -0.4648 -0.0479
C -0.2885 -1.6296 -0.2064
Cl -0.9531 -3.1546 -0.8659
N 0.5126 -0.8550 -1.1328
H 2.1645 1.1675 1.6940
H -0.4049 2.8381 0.3839
H -0.4414 1.0478 -1.4750
H -2.1091 -0.5561 -0.7233
H -1.6066 -0.2525 0.9611
H 0.2175 -1.9156 0.7130
H 1.5090 -0.9260 -0.9720

15
OB(O)[C@@H]1C[C@@H](Cl)N1 conformer 2, 0.099 eV
O 1.5793 -1.4386 1.0099
B 0.3897 -0.8199 1.2611
O -0.1444 -0.6462 2.5050
C -0.4277 -0.2421 0.0466
C 0.2105 -0.1544 -1.3603
C -0.3341 1.2762 -1.3957
Cl -1.9414 1.3357 -2.2658
N -0.4567 1.2562 0.0350
H 2.0447 -1.7630 1.7821
H 0.3946 -0.9518 3.2354
H -1.4347 -0.6667 -0.0171
H -0.1539 -0.8286 -2.1267
H 1.2970 -0.1693 -1.3190
H 0.2342 2.0910 -1.8300
H -1.2570 1.7216 0.4395

15
OB(O)[C@@H]1C[C@@H](Cl)N1 conformer 3, 0.111 eV
O -1.8768 0.4062 0.6602
B -1.2964 0.1107 -0.5420
O -1.9523 -0.4415 -1.6022
C 0.2418 0.3983 -0.7024
C 1.1342 -0.8021 -0.2624
C 1.3470 -0.0117 1.0272
Cl 3.0169 0.0564 1.6703
N 0.8866 1.1998 0.3806
H -2.8081 0.1943 0.7354
H -2.8796 -0.6382 -1.4645
H 0.4722 0.7775 -1.6978
H 2.0457 -0.8713 -0.8477
H 0.6754 -1.7819 -0.1637
H 0.7371 -0.3498 1.8627
H 0.2563 1.7533 0.9462

### CC(C)/C=C/C=C/C(N)=O

1: C1-C2-C4-C5 -119°; C4-C5-C6-C7 -180°; C6-C7-C8-N9 -180°; C7-C8-N9-H22 -176° | 0.000
2: C1-C2-C4-C5 -3°; C4-C5-C6-C7 -180°; C6-C7-C8-N9 179°; C7-C8-N9-H22 -175° | 0.011
3: C1-C2-C4-C5 -119°; C4-C5-C6-C7 178°; C6-C7-C8-N9 -19°; C7-C8-N9-H22 -25° | 0.059
4: C1-C2-C4-C5 121°; C4-C5-C6-C7 -179°; C6-C7-C8-N9 19°; C7-C8-N9-H22 171° | 0.070

### [N-]=[N+]=CC(=O)CC1CC1

1: N2-C3-C4-O5 -180°; C3-C4-C6-C7 -172°; C4-C6-C7-C8 89° | 0.000
2: N2-C3-C4-O5 179°; C3-C4-C6-C7 129°; C4-C6-C7-C8 -158° | 0.016
3: N2-C3-C4-O5 -180°; C3-C4-C6-C7 178°; C4-C6-C7-C8 -37° | 0.078

17
[N-]=[N+]=CC(=O)CC1CC1 conformer 1, 0.000 eV
N 2.9133 -2.3347 0.3824
N 1.8353 -2.4934 0.0754
C 0.5839 -2.6362 -0.2794
C -0.2487 -1.4603 -0.4981
O -1.4124 -1.5960 -0.8229
C 0.4015 -0.0992 -0.3266
C -0.5886 1.0247 -0.3996
C -1.2685 1.4771 0.8566
C -0.2273 2.3496 0.2066
H 0.2232 -3.6429 -0.3965
H 0.9297 -0.0714 0.6314
H 1.1708 0.0026 -1.0993
H -1.1881 1.0449 -1.2974
H -0.9982 0.9767 1.7753
H -2.3012 1.7811 0.7929
H -0.5576 3.2452 -0.2958
H 0.7328 2.4322 0.6950

17
[N-]=[N+]=CC(=O)CC1CC1 conformer 2, 0.016 eV
N 2.5097 0.1837 -2.3758
N 2.2314 -0.6139 -1.6233
C 1.9005 -1.5276 -0.7459
C 1.0645 -1.2047 0.3993
O 0.7644 -2.0835 1.1870
C 0.5846 0.2203 0.5987
C -0.9057 0.2529 0.8143
C -1.6583 1.5193 0.5386
C -1.8088 0.3360 -0.3818
H 2.2783 -2.5196 -0.9237
H 0.8476 0.8616 -0.2441
H 1.1048 0.6089 1.4773
H -1.2496 -0.3567 1.6368
H -2.4872 1.7691 1.1823
H -1.0951 2.3659 0.1741
H -2.7371 -0.2128 -0.3586
H -1.3438 0.4010 -1.3554

17
[N-]=[N+]=CC(=O)CC1CC1 conformer 3, 0.078 eV
N -1.4834 -2.8308 2.3141
N -1.7006 -1.7611 2.0151
C -1.9181 -0.5251 1.6458
C -1.0147 0.1333 0.7085
O -1.2382 1.2835 0.3806
C 0.1582 -0.6883 0.2129
C 1.0967 -0.0563 -0.7842
C 0.6618 0.8720 -1.8824
C 1.5167 1.3856 -0.7532
H -2.7785 -0.0359 2.0674
H 0.7248 -0.9991 1.0977
H -0.2510 -1.6118 -0.2107
H 1.8847 -0.7415 -1.0686
H 1.1203 0.7390 -2.8503
H -0.3650 1.1984 -1.8902
H 2.5547 1.6007 -0.9566
H 1.0316 2.0375 -0.0457

### C=C(OC(F)(F)F)c1ncncc1NN

1: C1-C2-O3-C4 -93°; C2-O3-C4-F5 -56°; C1-C2-C8-N9 27°; C12-C13-N14-N15 23°; C13-N14-N15-H21 99° | 0.000
2: C1-C2-O3-C4 3°; C2-O3-C4-F5 178°; C1-C2-C8-N9 27°; C12-C13-N14-N15 20°; C13-N14-N15-H21 99° | 0.009
3: C1-C2-O3-C4 3°; C2-O3-C4-F5 59°; C1-C2-C8-N9 27°; C12-C13-N14-N15 19°; C13-N14-N15-H21 40° | 0.021
4: C1-C2-O3-C4 -7°; C2-O3-C4-F5 64°; C1-C2-C8-N9 136°; C12-C13-N14-N15 26°; C13-N14-N15-H21 35° | 0.068